## Calculated effects of one substituent (isolated molecules, 298.15 K, machine-learned potential, ±0.02 eV)

### Bond dissociation enthalpy

substituent	molecule	product	bond dissociation enthalpy (eV)
fluoro	O=C(O)CCc1cccc(F)c1	[CH2]C(=O)O + [CH2]c1cccc(F)c1	3.220
vinyl	C=Cc1cccc(CCC(=O)O)c1	[CH2]c1cccc(C=C)c1 + [CH2]C(=O)O	3.228
amino	Nc1cccc(CCC(=O)O)c1	[CH2]c1cccc(N)c1 + [CH2]C(=O)O	3.230
hydroxy	O=C(O)CCc1cccc(O)c1	[CH2]C(=O)O + [CH2]c1cccc(O)c1	3.236
cyano	N#Cc1cccc(CCC(=O)O)c1	[CH2]c1cccc(C#N)c1 + [CH2]C(=O)O	3.244
carboxy	O=C(O)CCc1cccc(C(=O)O)c1	[CH2]C(=O)O + [CH2]c1cccc(C(=O)O)c1	3.245
dimethylamino	CN(C)c1cccc(CCC(=O)O)c1	[CH2]c1cccc(N(C)C)c1 + [CH2]C(=O)O	3.249
methylsulfonyl	CS(=O)(=O)c1cccc(CCC(=O)O)c1	[CH2]c1cccc(S(C)(=O)=O)c1 + [CH2]C(=O)O	3.249

substituent	molecule	product	bond dissociation enthalpy (eV)
hydroxy	OCCC(Cl)CCO	OCC[CH]CCO + [Cl]	3.614
dihydroxyboryl	OCCC(Cl)CCB(O)O	OCC[CH]CCB(O)O + [Cl]	3.647
benzyl	OCCC(Cl)CCCc1ccccc1	OCC[CH]CCCc1ccccc1 + [Cl]	3.679
H	CCC(Cl)CCO	CC[CH]CCO + [Cl]	3.749
4-cyanophenyl	N#Cc1ccc(CCC(Cl)CCO)cc1	N#Cc1ccc(CC[CH]CCO)cc1 + [Cl]	3.760
trimethylsilyl	C[Si](C)(C)CCC(Cl)CCO	C[Si](C)(C)CC[CH]CCO + [Cl]	3.771

### Proton affinity

substituent	molecule	product	proton affinity (eV)
vinyl	C=CC1CN(Br)CCO1	C=CC1C[NH+](Br)CCO1	9.196
formyl	O=CC1CN(Br)CCO1	O=CC1C[NH+](Br)CCO1	9.204
tert-butyl	CC(C)(C)C1CN(Br)CCO1	CC(C)(C)C1C[NH+](Br)CCO1	9.378
methoxy	COC1CN(Br)CCO1	COC1C[NH+](Br)CCO1	9.413
benzyl	BrN1CCOC(Cc2ccccc2)C1	Br[NH+]1CCOC(Cc2ccccc2)C1	9.417
acetoxy	CC(=O)OC1CN(Br)CCO1	CC(=O)OC1C[NH+](Br)CCO1	9.422
carbamoyl	NC(=O)C1CN(Br)CCO1	NC(=O)C1C[NH+](Br)CCO1	9.479
aminomethyl	NCC1CN(Br)CCO1	NCC1C[NH+](Br)CCO1	9.594